Conformers (computed, gas phase, atoms numbered as in the SMILES, hydrogens last, from a machine-learned potential, ±0.1 kcal/mol):

F[C@@H]1CCCC[C@@H](C#C[C@@]23CCCC[C@H]2ONC3)C1

conformer: shape | relative energy (kcal/mol)
- 1: C9 on C10 axial; C18 on C10 equatorial; O16 on C15 equatorial | 0.00
- 2: C9 on C10 axial; C18 on C10 equatorial; O16 on C15 equatorial | 0.66
- 3: C9 on C10 axial; C18 on C10 equatorial; O16 on C15 equatorial | 1.35
- 4: C9 on C10 axial; C18 on C10 equatorial; O16 on C15 equatorial | 1.85
- 5: differs in other angles | 5.97

F[C@@H]1CCCC[C@@H](C#C[C@]23CCCC[C@H]2ONC3)C1

- 1: C9 on C10 axial; C18 on C10 equatorial; O16 on C15 axial | 0.00
- 2: C9 on C10 axial; C18 on C10 equatorial; O16 on C15 axial | 0.81
- 3: differs in other angles | 1.56
- 4: C9 on C10 axial; C18 on C10 equatorial; O16 on C15 axial | 2.36
- 5: differs in other angles | 2.56

F[C@@H]1CCCC[C@H](C#C[C@@]23CCCC[C@@H]2ONC3)C1

- 1: differs in other angles | 0.00
- 2: C9 on C10 equatorial; C18 on C10 axial; O16 on C15 equatorial | 0.32
- 3: differs in other angles | 1.03
- 4: differs in other angles | 1.28
- 5: C9 on C10 equatorial; C18 on C10 axial; O16 on C15 equatorial | 1.44

F[C@@H]1CCCC[C@@H](C#Cc2conn2)NC1

conformer: shape; relative energy (kcal/mol)
- 1: differs in other angles; 0.00
- 2: differs in other angles; 2.57
- 3: differs in other angles; 2.77
- 4: differs in other angles; 3.06
- 5: differs in other angles; 5.14

F[C@@H]1CCCC[C@H](C#Cc2conn2)NC1

- 1: differs in other angles; 0.00
- 2: differs in other angles; 1.50
- 3: differs in other angles; 1.81
- 4: differs in other angles; 2.87
- 5: differs in other angles; 4.07

F[C@@H]1CCCC[C@@H](CC[C@@H]2CC[C@@H]3CC[C@H]3C2)C1

conformer: shape | relative energy (kcal/mol)
- 1: C6-C7-C8-C9 -177°; C7-C8-C9-C10 55°; C8-C9-C10-C11 180°; C9 on C10 axial; C14 on C13 equatorial; C15 on C16 equatorial | 0.00
- 2: C6-C7-C8-C9 -176°; C7-C8-C9-C10 -179°; C8-C9-C10-C11 -69°; C9 on C10 axial; C14 on C13 equatorial; C15 on C16 equatorial | 0.45
- 3: C6-C7-C8-C9 -60°; C7-C8-C9-C10 -51°; C8-C9-C10-C11 -58°; C9 on C10 axial; C14 on C13 equatorial; C15 on C16 equatorial | 0.60
- 4: C6-C7-C8-C9 -66°; C7-C8-C9-C10 -165°; C8-C9-C10-C11 -62°; C9 on C10 axial; C14 on C13 equatorial; C15 on C16 equatorial | 1.52
- 5: C6-C7-C8-C9 -179°; C7-C8-C9-C10 54°; C8-C9-C10-C11 -178° | 2.22